One bond to hydrogen stretched or pressed: calculated positions (Å) and forces (kcal/mol/Å, ±0.2); atoms in the order of the SMILES, hydrogens last

| molecule | bond | relaxed length (Å) | length (Å) | force on H, away from its neighbour (kcal/mol/Å) | energy above the relaxed shape (kcal/mol) |
| --- | --- | --- | --- | --- | --- |
| C=C/C=C\C(=O)[C@H]1CO1 | C1–H11 | 1.079 | 0.992 | 91.6 | 3.7 |
| O=C(CCCl)C[C@H](O)B(O)O | C6–H17 | 1.093 | 1.312 | -87.8 | 11.8 |
| C=C/C=C(/CCO)C(N)=O | C5–H16 | 1.092 | 1.201 | -59.9 | 3.6 |

C=C/C=C\C(=O)[C@H]1CO1

17
positions, forces
C 2.976 1.972 -0.201 -86.2 18.7 -1.7
C 2.057 0.996 -0.223 -1.9 1.0 0.0
C 0.641 1.309 -0.253 0.3 0.1 -0.1
C -0.395 0.447 -0.278 -0.9 -0.1 0.1
C -0.287 -1.024 -0.286 -0.7 0.4 -0.1
O 0.751 -1.653 -0.379 0.8 -0.4 0.0
C -1.568 -1.792 -0.142 0.2 0.0 -0.2
C -2.513 -1.439 0.924 -0.3 0.2 0.1
O -2.792 -1.117 -0.433 0.0 -0.2 0.2
H 2.685 3.015 -0.206 -1.6 -0.5 -0.1
H 3.947 1.768 -0.182 89.6 -18.9 1.8
H 2.348 -0.043 -0.224 0.2 0.0 0.0
H 0.401 2.368 -0.250 0.1 -0.1 0.0
H -1.401 0.841 -0.302 0.3 -0.2 0.1
H -1.507 -2.821 -0.475 0.0 0.1 0.1
H -3.131 -2.218 1.352 0.1 0.1 -0.1
H -2.294 -0.590 1.560 0.0 -0.2 -0.1

O=C(CCCl)C[C@H](O)B(O)O

21
positions, forces
O -0.994 -0.632 -0.178 1.2 1.3 1.0
C 0.038 -0.201 -0.642 4.6 -2.6 -3.6
C 0.398 -0.407 -2.099 -0.2 0.6 0.1
C -0.813 -0.626 -2.973 0.1 0.2 0.1
Cl -1.720 0.901 -3.171 -0.1 0.1 0.0
C 1.024 0.561 0.211 68.6 -17.4 -18.0
C 0.802 0.308 1.693 6.3 -2.1 -1.9
O 1.162 -1.036 2.046 -1.5 0.2 1.0
B -0.711 0.521 2.131 -1.8 -0.5 -0.1
O -1.296 1.707 1.805 0.0 0.3 0.0
O -1.348 -0.377 2.923 1.1 0.4 -0.5
H 1.040 -1.294 -2.137 -0.2 0.4 0.3
H 0.996 0.432 -2.459 -0.1 -0.4 0.3
H -1.493 -1.338 -2.520 -0.3 -0.2 0.1
H -0.533 -0.953 -3.969 0.1 -0.2 -0.3
H 0.876 1.622 -0.014 4.5 -0.6 -1.3
H 2.248 0.266 -0.157 -82.1 20.0 23.7
H 1.419 1.015 2.259 -0.3 0.1 -0.2
H 2.117 -1.114 2.043 0.1 0.5 -0.6
H -2.203 1.755 2.115 0.2 -0.1 -0.1
H -0.802 -1.160 3.032 -0.1 0.1 0.0

C=C/C=C(/CCO)C(N)=O

21
positions, forces
C 1.567 2.751 1.372 -0.2 -0.7 0.4
C 1.104 1.502 1.232 0.0 0.6 -0.1
C 0.559 1.011 -0.024 0.2 0.8 0.7
C 0.115 -0.231 -0.293 0.6 1.8 -2.6
C -0.554 -0.556 -1.603 17.0 35.2 -35.6
C -2.085 -0.483 -1.567 0.2 2.1 -1.5
O -2.698 -1.594 -0.964 0.9 -0.3 0.0
C 0.174 -1.331 0.719 -0.3 -0.8 0.0
N 1.390 -1.588 1.252 -0.4 -0.3 0.1
O -0.815 -1.979 1.034 0.0 0.1 0.0
H 1.951 3.103 2.318 0.1 0.1 -0.1
H 1.564 3.446 0.544 0.0 0.2 -0.3
H 1.112 0.833 2.082 0.1 -0.1 0.3
H 0.466 1.751 -0.813 0.2 -0.3 0.0
H -0.269 -1.552 -1.946 0.9 1.2 -1.7
H -0.166 0.238 -2.417 -19.2 -39.8 40.5
H -2.380 0.453 -1.077 0.0 -0.1 -0.1
H -2.451 -0.451 -2.593 -0.1 0.0 0.2
H -2.235 -1.771 -0.132 0.0 0.0 0.1
H 2.209 -1.119 0.917 0.2 0.1 0.0
H 1.479 -2.362 1.886 0.0 0.4 -0.2